Isomers, calculated (gas phase, 298.15 K)

C15H22N4O4S (±1.4 kJ/mol):

| isomer | relative enthalpy (kJ/mol) |
| --- | --- |
| CC(=O)N[C@@]1(N)C[C@@H](S(=O)(=O)c2cncc(/C=N/O)c2)[C@@H]1C(C)C | 1.0 |
| CC(=O)N[C@@]1(N)C[C@@H](S(=O)(=O)c2cncc(/C=N/O)c2)[C@H]1C(C)C | 2.9 |
| CC(=O)N[C@@]1(N)C[C@@H](S(=O)(=O)c2cncc(/C=N\O)c2)[C@H]1C(C)C | 0.0 |
| CC(=O)N[C@@]1(N)C[C@H](S(=O)(=O)c2cncc(/C=N/O)c2)[C@@H]1C(C)C | 11.9 |

C16H23NS (±1.2 kJ/mol):

| isomer | relative enthalpy (kJ/mol) |
| --- | --- |
| C[C@@H](c1ccccc1)[C@@H]1SCCC[C@@H]2CCN[C@@H]21 | 20.7 |
| C[C@@H](c1ccccc1)[C@@H]1SCCC[C@@H]2CCN[C@H]21 | 0.0 |
| C[C@@H](c1ccccc1)[C@@H]1SCCC[C@H]2CCN[C@@H]21 | 22.8 |
| C[C@@H](c1ccccc1)[C@@H]1SCCC[C@H]2CCN[C@H]21 | 11.4 |

C6H13N3Si (±1.9 kJ/mol):

| isomer | relative enthalpy (kJ/mol) |
| --- | --- |
| C[Si](C)(C)c1cc(N)n[nH]1 | 26.6 |
| Cc1nc([Si](C)(C)C)n[nH]1 | 0.0 |
| C[Si](C)(C)Cc1nnc[nH]1 | 26.0 |
| C[Si](C)(C)Cc1ncn[nH]1 | 0.0 |

C6H13NO (±0.8 kJ/mol):

| isomer | relative enthalpy (kJ/mol) |
| --- | --- |
| CC(C)/C=C(/O)CN | 8.5 |
| CC(C)/C=C(\O)CN | 0.0 |

C9H10OS (±2 kJ/mol):

| isomer | relative enthalpy (kJ/mol) |
| --- | --- |
| O=C1CCC[C@@H]1c1cccs1 | 25.7 |
| CSc1ccc(C(C)=O)cc1 | 2.5 |
| CCC(=O)c1cccc(S)c1 | 0.0 |
| C=CC/C(O)=C/c1cccs1 | 120.3 |
| SC/C=C\Oc1ccccc1 | 103.7 |
| CSc1cc(C=O)ccc1C | 11.9 |

C11H14F3N5O5 (±1.4 kJ/mol):

| isomer | relative enthalpy (kJ/mol) |
| --- | --- |
| CNc1c(C(=O)COC(F)(F)F)ccn1/C(=N\OC(=O)OC)NN | 0.0 |
| CNc1c(C(=O)COC(F)(F)F)ccn1/C(=N/OC(=O)OC)NN | 8.0 |